Bond lengths and angles (calculated, isolated molecules, atoms numbered as in the SMILES, hydrogens last):

C[C@]12CCC[C@H]1CC2:

bond	length (Å)
C1-C2	1.511
C2-C3	1.527
C3-C4	1.530
C4-C5	1.532
C5-C6	1.527
C6-C7	1.547
C7-C8	1.547
C6-C2	1.569
C8-C2	1.553

angle	value (degrees)
C1-C2-C3	114.1
C1-C2-C6	117.2
C1-C2-C8	114.8
C3-C2-C6	105.3
C3-C2-C8	113.4
C6-C2-C8	89.3
C2-C3-C4	104.5
C3-C4-C5	103.0
C4-C5-C6	104.3
C5-C6-C7	115.0
C5-C6-C2	106.1
C7-C6-C2	89.8
C6-C7-C8	90.4
C7-C8-C2	90.4

COc1ccc(COC[C@H]2CO2)cc1:

bond	length (Å)
C1-O2	1.413
O2-C3	1.360
C3:C4	1.394
C4:C5	1.393
C5:C6	1.390
C6-C7	1.504
C7-O8	1.428
O8-C9	1.411
C9-C10	1.500
C10-C11	1.461
C11-O12	1.428
C6:C13	1.396
C13:C14	1.386
C14:C3	1.395
O12-C10	1.436

angle	value (degrees)
C1-O2-C3	116.9
O2-C3-C4	124.3
O2-C3-C14	115.8
C4-C3-C14	119.9
C3-C4-C5	119.3
C4-C5-C6	121.5
C5-C6-C7	120.2
C5-C6-C13	118.4
C7-C6-C13	121.4
C6-C7-O8	112.9
C7-O8-C9	113.5
O8-C9-C10	113.0
C9-C10-C11	120.3
C9-C10-O12	116.7

O=C(/C=C/[C@H](O)C1CCC1)Cc1ccccc1:

bond	length (Å)
O1=C2	1.217
C2-C3	1.478
C3=C4	1.336
C4-C5	1.490
C5-O6	1.423
C5-C7	1.517
C7-C8	1.548
C8-C9	1.546
C9-C10	1.545
C2-C11	1.520
C11-C12	1.512
C12:C13	1.393
C13:C14	1.391
C14:C15	1.390
C15:C16	1.392
C16:C17	1.390
C10-C7	1.543
C17:C12	1.396

angle	value (degrees)
O1-C2-C3	120.2
O1-C2-C11	120.7
C3-C2-C11	119.0
C2-C3-C4	124.1
C3-C4-C5	124.1
C4-C5-O6	107.7
C4-C5-C7	108.7
O6-C5-C7	111.3
C5-C7-C8	118.6
C5-C7-C10	118.4
C8-C7-C10	88.5
C7-C8-C9	87.9
C8-C9-C10	88.5
C9-C10-C7	88.1

O=C(/C=C\[C@H](O)C1CCC1)Cc1ccccc1:

bond	length (Å)
O1=C2	1.221
C2-C3	1.478
C3=C4	1.345
C4-C5	1.505
C5-O6	1.403
C5-C7	1.529
C7-C8	1.543
C8-C9	1.545
C9-C10	1.545
C2-C11	1.515
C11-C12	1.510
C12:C13	1.392
C13:C14	1.392
C14:C15	1.389
C15:C16	1.392
C16:C17	1.389
C10-C7	1.546
C17:C12	1.396

angle	value (degrees)
O1-C2-C3	125.0
O1-C2-C11	119.9
C3-C2-C11	115.0
C2-C3-C4	129.2
C3-C4-C5	131.9
C4-C5-O6	115.8
C4-C5-C7	108.2
O6-C5-C7	113.2
C5-C7-C8	118.0
C5-C7-C10	119.5
C8-C7-C10	88.4
C7-C8-C9	88.0
C8-C9-C10	88.4
C9-C10-C7	87.9

C#C[C@H]1C=CCC[C@H]1B(O)O:

bond	length (Å)
C1#C2	1.207
C2-C3	1.466
C3-C4	1.513
C4=C5	1.334
C5-C6	1.500
C6-C7	1.526
C7-C8	1.533
C8-B9	1.592
B9-O10	1.360
B9-O11	1.366
C8-C3	1.543

angle	value (degrees)
C1-C2-C3	179.5
C2-C3-C4	111.1
C2-C3-C8	113.4
C4-C3-C8	110.5
C3-C4-C5	122.4
C4-C5-C6	123.9
C5-C6-C7	112.1
C6-C7-C8	111.1
C7-C8-B9	111.8
C7-C8-C3	107.4
B9-C8-C3	115.9
C8-B9-O10	125.7
C8-B9-O11	116.9
O10-B9-O11	117.4

C#C[C@H]1C=CCC[C@@H]1B(O)O:

bond	length (Å)
C1#C2	1.207
C2-C3	1.467
C3-C4	1.513
C4=C5	1.333
C5-C6	1.499
C6-C7	1.522
C7-C8	1.530
C8-B9	1.586
B9-O10	1.363
B9-O11	1.363
C8-C3	1.545

angle	value (degrees)
C1-C2-C3	178.7
C2-C3-C4	109.6
C2-C3-C8	111.6
C4-C3-C8	111.8
C3-C4-C5	123.3
C4-C5-C6	123.5
C5-C6-C7	111.5
C6-C7-C8	111.2
C7-C8-B9	113.3
C7-C8-C3	109.0
B9-C8-C3	113.5
C8-B9-O10	124.1
C8-B9-O11	118.3
O10-B9-O11	117.6